# Calculated conformers of COC(=O)NC(=S)NC1CCC1 (isolated molecules, atoms numbered as in the SMILES, hydrogens last, ±0.1 kcal/mol)

conformer	shape	relative energy (kcal/mol)
1	C1-O2-C3-O4 0°; O2-C3-N5-C6 179°; C3-N5-C6-S7 -179°; N5-C6-N8-C9 -179°; C6-N8-C9-C10 80°; hydrogen bond N8-H···O4 1.90 Å	0.00
2	C1-O2-C3-O4 -1°; O2-C3-N5-C6 -179°; C3-N5-C6-S7 179°; N5-C6-N8-C9 180°; C6-N8-C9-C10 -177°; hydrogen bond N8-H···O4 1.89 Å	1.34
3	C1-O2-C3-O4 0°; O2-C3-N5-C6 -179°; C3-N5-C6-S7 179°; N5-C6-N8-C9 180°; C6-N8-C9-C10 56°; hydrogen bond N8-H···O4 1.86 Å	2.45
4	C1-O2-C3-O4 0°; O2-C3-N5-C6 0°; C3-N5-C6-S7 -179°; N5-C6-N8-C9 -180°; C6-N8-C9-C10 -172°	4.80
5	C1-O2-C3-O4 -1°; O2-C3-N5-C6 -2°; C3-N5-C6-S7 -176°; N5-C6-N8-C9 -179°; C6-N8-C9-C10 79°	6.16